**Conformers of C=C[C@@H](OC/C=C/c1ccco1)c1cccs1 (computed, gas phase, atoms numbered as in the SMILES, hydrogens last, machine-learned potential, ±0.4 kJ/mol)**

| conformer | shape | relative energy (kJ/mol) |
| --- | --- | --- |
| 1 | C1-C2-C3-O4 -1°; C2-C3-O4-C5 -173°; C3-O4-C5-C6 174°; O4-C5-C6-C7 121°; C6-C7-C8-C9 179° | 0.0 |
| 2 | C1-C2-C3-O4 125°; C2-C3-O4-C5 -162°; C3-O4-C5-C6 79°; O4-C5-C6-C7 9°; C6-C7-C8-C9 179° | 2.1 |
| 3 | C1-C2-C3-O4 126°; C2-C3-O4-C5 -168°; C3-O4-C5-C6 -174°; O4-C5-C6-C7 1°; C6-C7-C8-C9 -179° | 2.7 |
| 4 | C1-C2-C3-O4 120°; C2-C3-O4-C5 -81°; C3-O4-C5-C6 -80°; O4-C5-C6-C7 -7°; C6-C7-C8-C9 -178° | 3.6 |
| 5 | C1-C2-C3-O4 6°; C2-C3-O4-C5 79°; C3-O4-C5-C6 -167°; O4-C5-C6-C7 2°; C6-C7-C8-C9 177° | 6.3 |